## Conformers of CC(=O)N/C=C\C=C/c1ccc(C#N)cc1, computed (isolated molecules, atoms numbered as in the SMILES, hydrogens last, ±0.1 kcal/mol)

conformer: shape | energy above the lowest (kcal/mol)
1: C1-C2-N4-C5 -175°; C2-N4-C5-C6 175°; C5-C6-C7-C8 -42°; C7-C8-C9-C10 156° | 0.00
2: C1-C2-N4-C5 -178°; C2-N4-C5-C6 -177°; C5-C6-C7-C8 -169°; C7-C8-C9-C10 35° | 0.03
3: C1-C2-N4-C5 175°; C2-N4-C5-C6 -175°; C5-C6-C7-C8 41°; C7-C8-C9-C10 29° | 0.04
4: C1-C2-N4-C5 177°; C2-N4-C5-C6 -175°; C5-C6-C7-C8 41°; C7-C8-C9-C10 28° | 0.06
5: C1-C2-N4-C5 0°; C2-N4-C5-C6 174°; C5-C6-C7-C8 171°; C7-C8-C9-C10 -37° | 1.27